**Computed acidities of NNC1CCNC1 (isolated molecules, 298.15 K, ±0.019 eV)**

| ion formed | atom | deprotonation enthalpy (eV) |
| --- | --- | --- |
| NNC1CC[N-]C1 | N | 16.707 |
| N[N-]C1CCNC1 | N | 16.752 |
| [NH-]NC1CCNC1 | N | 16.901 |